# Conformers, calculated (gas phase, atoms numbered as in the SMILES, hydrogens last, ±0.004 eV)

## CC#CCC(=N)c1ccccc1

conformer: shape | ΔE (eV)
1: C3-C4-C5-N6 0°; C4-C5-C7-C8 180° | 0.000
2: C3-C4-C5-N6 112°; C4-C5-C7-C8 -1° | 0.087
3: C3-C4-C5-N6 -111°; C4-C5-C7-C8 -180° | 0.089
4: C3-C4-C5-N6 127°; C4-C5-C7-C8 153° | 0.103
5: C3-C4-C5-N6 -127°; C4-C5-C7-C8 28° | 0.104

## CCc1ncccc1C(F)(F)F

1: C1-C2-C3-N4 77°; C7-C8-C9-F10 114° | 0.000
2: C1-C2-C3-N4 0°; C7-C8-C9-F10 120° | 0.038

## N[C@@]12CS[C@@H](CCC[C@@H]3CC[C@@H]4NCN[C@@]4(NO)C3)C[C@@H]1C2

1: H23-N1-C2-C3 -156°; S4-C5-C6-C7 -177°; C5-C6-C7-C8 -171°; C6-C7-C8-C9 55°; C7-C8-C9-C10 176°; hydrogen bond N13-H···O18 2.28 Å | 0.000
2: H23-N1-C2-C3 -62°; S4-C5-C6-C7 -179°; C5-C6-C7-C8 55°; C6-C7-C8-C9 56°; C7-C8-C9-C10 -178° | 0.091
3: H23-N1-C2-C3 -62°; S4-C5-C6-C7 -177°; C5-C6-C7-C8 172°; C6-C7-C8-C9 176°; C7-C8-C9-C10 -177°; hydrogen bond O18-H···N15 2.23 Å | 0.103
4: H23-N1-C2-C3 169°; S4-C5-C6-C7 -175°; C5-C6-C7-C8 172°; C6-C7-C8-C9 61°; C7-C8-C9-C10 -179°; hydrogen bond O18-H···N15 2.07 Å | 0.107
5: H23-N1-C2-C3 178°; S4-C5-C6-C7 -57°; C5-C6-C7-C8 -60°; C6-C7-C8-C9 -176°; C7-C8-C9-C10 -175°; hydrogen bond O18-H···N15 2.20 Å | 0.148

## N[C@@]12CS[C@@H](CCC[C@@H]3CC[C@H]4NCN[C@@]4(NO)C3)C[C@H]1C2

1: H23-N1-C2-C3 -30°; S4-C5-C6-C7 -171°; C5-C6-C7-C8 177°; C6-C7-C8-C9 180°; C7-C8-C9-C10 -66°; N1 on C2 axial; C22 on C2 equatorial; C6 on C5 equatorial; C22 on C21 equatorial; C8 on C9 equatorial; N13 on C12 equatorial; N15 on C16 axial; N17 on C16 equatorial; hydrogen bond O18-H···N15 2.10 Å | 0.000
2: H23-N1-C2-C3 -30°; S4-C5-C6-C7 -57°; C5-C6-C7-C8 -56°; C6-C7-C8-C9 -178°; C7-C8-C9-C10 -173°; N1 on C2 axial; C22 on C2 equatorial; C6 on C5 equatorial; C22 on C21 equatorial; C8 on C9 equatorial; N13 on C12 equatorial; N15 on C16 axial; N17 on C16 equatorial | 0.075
3: H23-N1-C2-C3 -31°; S4-C5-C6-C7 70°; C5-C6-C7-C8 -180°; C6-C7-C8-C9 -177°; C7-C8-C9-C10 -60° | 0.148

## N[C@@]12CS[C@@H](CCC[C@@H]3CC[C@H]4NCN[C@]4(NO)C3)C[C@@H]1C2

1: H23-N1-C2-C3 62°; S4-C5-C6-C7 70°; C5-C6-C7-C8 -174°; C6-C7-C8-C9 -177°; C7-C8-C9-C10 -65° | 0.000
2: H23-N1-C2-C3 169°; S4-C5-C6-C7 59°; C5-C6-C7-C8 -175°; C6-C7-C8-C9 -58°; C7-C8-C9-C10 -56° | 0.063
3: H23-N1-C2-C3 162°; S4-C5-C6-C7 -57°; C5-C6-C7-C8 -95°; C6-C7-C8-C9 63°; C7-C8-C9-C10 -177°; hydrogen bond O18-H···N15 2.15 Å | 0.094
4: H23-N1-C2-C3 -58°; S4-C5-C6-C7 -79°; C5-C6-C7-C8 74°; C6-C7-C8-C9 175°; C7-C8-C9-C10 63°; hydrogen bond O18-H···N15 2.03 Å | 0.121
5: H23-N1-C2-C3 166°; S4-C5-C6-C7 -173°; C5-C6-C7-C8 61°; C6-C7-C8-C9 -179°; C7-C8-C9-C10 -64° | 0.140

## CCN(C#N)c1nc(/C=N/OCCO)nn1CO

1: C1-C2-N3-C4 91°; C2-N3-C6-N7 -2°; N7-C8-C9-N10 3°; C9-N10-O11-C12 -177°; N10-O11-C12-C13 -56°; hydrogen bond O14-H···N10 2.08 Å; hydrogen bond O18-H···N5 2.29 Å | 0.000
2: C1-C2-N3-C4 -43°; C2-N3-C6-N7 7°; N7-C8-C9-N10 -2°; C9-N10-O11-C12 178°; N10-O11-C12-C13 57°; hydrogen bond O14-H···N10 2.09 Å | 0.073
3: C1-C2-N3-C4 74°; C2-N3-C6-N7 4°; N7-C8-C9-N10 180°; C9-N10-O11-C12 -179°; N10-O11-C12-C13 -59°; hydrogen bond O14-H···N10 2.10 Å | 0.103
4: C1-C2-N3-C4 -74°; C2-N3-C6-N7 -5°; N7-C8-C9-N10 -2°; C9-N10-O11-C12 179°; N10-O11-C12-C13 -176° | 0.119
5: C1-C2-N3-C4 -124°; C2-N3-C6-N7 7°; N7-C8-C9-N10 -2°; C9-N10-O11-C12 -178°; N10-O11-C12-C13 74°; hydrogen bond O18-H···N5 2.21 Å | 0.141